# Computed bond lengths and angles (isolated molecules, atoms numbered as in the SMILES, hydrogens last)

## C=C[C@@H]1CCC[C@H](Cc2ccccc2)N1

bond,length (Å)
C1=C2,1.332
C2-C3,1.498
C3-C4,1.529
C4-C5,1.523
C5-C6,1.524
C6-C7,1.521
C7-C8,1.528
C8-C9,1.504
C9:C10,1.395
C10:C11,1.392
C11:C12,1.390
C12:C13,1.392
C13:C14,1.389
C7-N15,1.458
N15-C3,1.456
C14:C9,1.396
C1-H16,1.080
C1-H17,1.081
C2-H18,1.085
C3-H19,1.105
C4-H20,1.091
C4-H21,1.092
C5-H22,1.094
C5-H23,1.091
C6-H24,1.093
C6-H25,1.092
C7-H26,1.105
C8-H27,1.092
C8-H28,1.091
C10-H29,1.083
C11-H30,1.081
C12-H31,1.081
C13-H32,1.081
C14-H33,1.083
N15-H34,1.014

angle,value (degrees)
C1-C2-C3,125.6
C2-C3-C4,110.7
C2-C3-N15,111.7
C4-C3-N15,108.9
C3-C4-C5,110.7
C4-C5-C6,110.4
C5-C6-C7,110.7
C6-C7-C8,111.7
C6-C7-N15,109.0
C8-C7-N15,109.4
C7-C8-C9,112.3
C8-C9-C10,121.1
C8-C9-C14,120.3
C10-C9-C14,118.5

## Sc1cccc(NCCc2ccccc2)c1

bond,length (Å)
S1-C2,1.765
C2:C3,1.391
C3:C4,1.392
C4:C5,1.384
C5:C6,1.402
C6-N7,1.389
N7-C8,1.450
C8-C9,1.536
C9-C10,1.503
C10:C11,1.396
C11:C12,1.390
C12:C13,1.391
C13:C14,1.390
C14:C15,1.391
C6:C16,1.397
C16:C2,1.395
C15:C10,1.395
S1-H17,1.336
C3-H18,1.080
C4-H19,1.081
C5-H20,1.082
N7-H21,1.008
C8-H22,1.090
C8-H23,1.090
C9-H24,1.091
C9-H25,1.092
C11-H26,1.083
C12-H27,1.081
C13-H28,1.081
C14-H29,1.081
C15-H30,1.083
C16-H31,1.081

angle,value (degrees)
S1-C2-C3,122.6
S1-C2-C16,116.7
C3-C2-C16,120.8
C2-C3-C4,118.7
C3-C4-C5,121.2
C4-C5-C6,120.3
C5-C6-N7,119.2
C5-C6-C16,118.7
N7-C6-C16,122.0
C6-N7-C8,120.9
N7-C8-C9,114.4
C8-C9-C10,111.5
C9-C10-C11,120.7
C9-C10-C15,120.6

## CC(=O)[C@@](C#N)(NC(=O)c1n[nH]c(CN)n1)n1cc(C#N)nc1C

bond,length (Å)
C1-C2,1.497
C2=O3,1.202
C2-C4,1.576
C4-C5,1.475
C5#N6,1.156
C4-N7,1.422
N7-C8,1.366
C8=O9,1.212
C8-C10,1.483
C10:N11,1.320
N11:N12,1.344
N12:C13,1.343
C13-C14,1.492
C14-N15,1.461
C13:N16,1.319
C4-N17,1.461
N17:C18,1.378
C18:C19,1.363
C19-C20,1.425
C20#N21,1.158
C19:N22,1.377
N22:C23,1.311
C23-C24,1.486
N16:C10,1.364
C23:N17,1.384
C1-H25,1.084
C1-H26,1.090
C1-H27,1.089
N7-H28,1.011
N12-H29,1.006
C14-H30,1.091
C14-H31,1.090
N15-H32,1.009
N15-H33,1.011
C18-H34,1.076
C24-H35,1.085
C24-H36,1.088
C24-H37,1.087

angle,value (degrees)
C1-C2-O3,124.8
C1-C2-C4,116.5
O3-C2-C4,118.7
C2-C4-C5,106.2
C2-C4-N7,107.5
C2-C4-N17,106.6
C5-C4-N7,111.5
C5-C4-N17,111.9
N7-C4-N17,112.6
C4-C5-N6,171.4
C4-N7-C8,120.8
N7-C8-O9,122.7
N7-C8-C10,112.6
O9-C8-C10,124.7